Bond dissociation enthalpies (calculated, gas phase, 298.15 K, machine-learned potential, ±0.02 eV)

**N#CCC(=O)CC=O**

bond: radicals formed; bond dissociation enthalpy (eV)
C-C: [C]#N + [CH2]C(=O)CC=O; 4.895
C-C: [CH2]C#N + O=[C]CC=O; 3.297
C-C: N#CC[C]=O + [CH2]C=O; 3.397
C-C: [CH2]C(=O)CC#N + formyl radical ([CH]=O); 3.298
C-H: N#C[CH]C(=O)CC=O + hydrogen atom ([H]); 3.914
C-H: N#CCC(=O)[CH]C=O + hydrogen atom ([H]); 3.974
C-H: N#CCC(=O)C[C]=O + hydrogen atom ([H]); 3.907

**N#CCC(=O)CCl**

C-C: [C]#N + [CH2]C(=O)CCl; 4.812
C-C: [CH2]C#N + O=[C]CCl; 3.206
C-C: N#CC[C]=O + [CH2]Cl; 3.527
C-Cl: [CH2]C(=O)CC#N + chlorine atom ([Cl]); 3.226
C-H: N#C[CH]C(=O)CCl + hydrogen atom ([H]); 3.908
C-H: N#CCC(=O)[CH]Cl + hydrogen atom ([H]); 3.893